Conformers, calculated (gas phase, atoms numbered as in the SMILES, hydrogens last, from a machine-learned potential, ±0.004 eV)

CC(=O)c1ncc(NC(=O)c2cc3onnc3cn2)cc1O

conformer	shape	energy above the lowest (eV)
1	C1-C2-C4-N5 0°; C6-C7-N8-C9 179°; C7-N8-C9-O10 1°; N8-C9-C11-C12 -180°; C20-C21-O22-H31 -180°; hydrogen bond N8-H···N19 2.11 Å; hydrogen bond O22-H···O3 1.71 Å	0.000
2	C1-C2-C4-N5 0°; C6-C7-N8-C9 0°; C7-N8-C9-O10 0°; N8-C9-C11-C12 -180°; C20-C21-O22-H31 180°; hydrogen bond N8-H···N19 2.09 Å; hydrogen bond O22-H···O3 1.71 Å	0.033

N#CC[C@H](c1ccccc1)c1cccs1

conformer	shape	energy above the lowest (eV)
1	C2-C3-C4-C5 -169°; C3-C4-C5-C6 141°; C3-C4-C11-C12 -90°	0.000
2	C2-C3-C4-C5 69°; C3-C4-C5-C6 -71°; C3-C4-C11-C12 142°	0.014
3	C2-C3-C4-C5 76°; C3-C4-C5-C6 -38°; C3-C4-C11-C12 111°	0.032

N#CCc1cc(CCO)on1

conformer	shape	energy above the lowest (eV)
1	C2-C3-C4-C5 -43°; C5-C6-C7-C8 119°; C6-C7-C8-O9 72°; C7-C8-O9-H19 -59°	0.000
2	C2-C3-C4-C5 -43°; C5-C6-C7-C8 -121°; C6-C7-C8-O9 -72°; C7-C8-O9-H19 58°	0.003
3	C2-C3-C4-C5 -46°; C5-C6-C7-C8 56°; C6-C7-C8-O9 -68°; C7-C8-O9-H19 170°	0.025
4	C2-C3-C4-C5 46°; C5-C6-C7-C8 -107°; C6-C7-C8-O9 179°; C7-C8-O9-H19 178°	0.032
5	C2-C3-C4-C5 -48°; C5-C6-C7-C8 -117°; C6-C7-C8-O9 -179°; C7-C8-O9-H19 177°	0.038

CC(=O)C[Si](C)(C)c1ccc(F)c(O)c1C(C)C

conformer	shape	energy above the lowest (eV)
1	C1-C2-C4-Si5 -94°; C2-C4-Si5-C6 -174°; C4-Si5-C8-C9 -113°; C11-C13-O14-H32 0°; C13-C15-C16-C17 -67°	0.000
2	C1-C2-C4-Si5 -91°; C2-C4-Si5-C6 111°; C4-Si5-C8-C9 -121°; C11-C13-O14-H32 0°; C13-C15-C16-C17 62°	0.040
3	C1-C2-C4-Si5 -101°; C2-C4-Si5-C6 -65°; C4-Si5-C8-C9 1°; C11-C13-O14-H32 0°; C13-C15-C16-C17 -64°	0.057
4	C1-C2-C4-Si5 -89°; C2-C4-Si5-C6 166°; C4-Si5-C8-C9 6°; C11-C13-O14-H32 0°; C13-C15-C16-C17 63°	0.065

CO[C@H]1CC[C@H](O[C@@H]2CCSC[C@H]2S)O1

conformer	shape	energy above the lowest (eV)
1	C1-O2-C3-C4 -179°; C5-C6-O7-C8 -180°; C6-O7-C8-C9 -138°; C12-C13-S14-H33 46°; O7 on C8 axial; S14 on C13 axial	0.000
2	C1-O2-C3-C4 -179°; C5-C6-O7-C8 179°; C6-O7-C8-C9 -86°; C12-C13-S14-H33 -150°; O7 on C8 axial; S14 on C13 axial	0.086
3	C1-O2-C3-C4 -57°; C5-C6-O7-C8 180°; C6-O7-C8-C9 -84°; C12-C13-S14-H33 -151°; O7 on C8 axial; S14 on C13 axial	0.193
4	C1-O2-C3-C4 85°; C5-C6-O7-C8 180°; C6-O7-C8-C9 -136°; C12-C13-S14-H33 -149°; O7 on C8 axial; S14 on C13 axial	0.199
5	C1-O2-C3-C4 -55°; C5-C6-O7-C8 175°; C6-O7-C8-C9 -140°; C12-C13-S14-H33 45°; O7 on C8 axial; S14 on C13 axial	0.203

NCCCc1ccc(N)cc1

conformer	shape	energy above the lowest (eV)
1	H12-N1-C2-C3 -67°; N1-C2-C3-C4 -61°; C2-C3-C4-C5 -62°; C3-C4-C5-C6 -79°; C7-C8-N9-H22 156°	0.000
2	H12-N1-C2-C3 -169°; N1-C2-C3-C4 -61°; C2-C3-C4-C5 -58°; C3-C4-C5-C6 -68°; C7-C8-N9-H22 -27°	0.019
3	H12-N1-C2-C3 59°; N1-C2-C3-C4 -180°; C2-C3-C4-C5 -180°; C3-C4-C5-C6 -89°; C7-C8-N9-H22 -155°	0.028
4	H12-N1-C2-C3 65°; N1-C2-C3-C4 180°; C2-C3-C4-C5 -62°; C3-C4-C5-C6 -69°; C7-C8-N9-H22 29°	0.029
5	H12-N1-C2-C3 64°; N1-C2-C3-C4 178°; C2-C3-C4-C5 63°; C3-C4-C5-C6 -106°; C7-C8-N9-H22 -27°	0.031